Isomers, calculated (gas phase, 298.15 K)

C18H26ClN3O (±1 kcal/mol):

{"isomer": "CC(=O)[C@H]1CCCC[C@H](/N=N/CC(C)(C)c2ccc(Cl)nc2)C1", "delta_h_relative_to_the_lowest_isomer_listed_kcal_per_mol": 0.0}
{"isomer": "CC(C)[C@H]1CCc2c(/C=N/O)nc(Cl)c(C[C@@H]3CCCN3)c2C1", "delta_h_relative_to_the_lowest_isomer_listed_kcal_per_mol": 3.9}

C5H7NO3 (±0.19 kcal/mol):

{"isomer": "COC(=O)C/N=C/C=O", "delta_h_relative_to_the_lowest_isomer_listed_kcal_per_mol": 0.0}
{"isomer": "COC(=O)C/N=C\\C=O", "delta_h_relative_to_the_lowest_isomer_listed_kcal_per_mol": 4.0}

C8H8BrNO2 (±0.5 kcal/mol):

{"isomer": "O=C(NCBr)c1cccc(O)c1", "delta_h_relative_to_the_lowest_isomer_listed_kcal_per_mol": 0.0}
{"isomer": "CC(=O)Oc1ccc(N)cc1Br", "delta_h_relative_to_the_lowest_isomer_listed_kcal_per_mol": 3.7}
{"isomer": "O=C(O)N(Br)Cc1ccccc1", "delta_h_relative_to_the_lowest_isomer_listed_kcal_per_mol": 16.6}
{"isomer": "O=C(CBr)[C@H](O)c1ccncc1", "delta_h_relative_to_the_lowest_isomer_listed_kcal_per_mol": 20.3}
{"isomer": "O/N=C(\\Br)COc1ccccc1", "delta_h_relative_to_the_lowest_isomer_listed_kcal_per_mol": 59.2}
{"isomer": "O=N[C@H](Br)COc1ccccc1", "delta_h_relative_to_the_lowest_isomer_listed_kcal_per_mol": 75.6}